Enthalpies of isomers (calculated, gas phase, 298.15 K):

**C6H7NO (±0.18 kcal/mol)**

| isomer | relative enthalpy (kcal/mol) |
| --- | --- |
| C#C/C=C\[C@@H](N)C=O | 0.0 |
| C#C/C=C/[C@@H](N)C=O | 0.9 |

**C6H8O2Si (±0.19 kcal/mol)**

| isomer | relative enthalpy (kcal/mol) |
| --- | --- |
| C#C/C=C/C(=O)OC[SiH3] | 0.0 |
| C#C/C=C\C(=O)OC[SiH3] | 2.6 |

**C9H11BrN2 (±0.2 kcal/mol)**

| isomer | relative enthalpy (kcal/mol) |
| --- | --- |
| CN(/C=C/c1ccncc1)CBr | 0.0 |
| CN(/C=C\c1ccncc1)CBr | 4.5 |

**C4H6N2O3 (±0.4 kcal/mol)**

| isomer | relative enthalpy (kcal/mol) |
| --- | --- |
| NC(=O)CC(=O)C(N)=O | 0.0 |
| NC(=O)[C@@H]1N[C@H]1C(=O)O | 19.8 |
| OCN(O)c1cnoc1 | 104.9 |

**C5H8FNO2S (±0.2 kcal/mol)**

| isomer | relative enthalpy (kcal/mol) |
| --- | --- |
| CS/C=N/OC(=O)CCF | 0.0 |
| CS/C=N\OC(=O)CCF | 0.4 |

**C2H2BrN3O (±0.3 kcal/mol)**

| isomer | relative enthalpy (kcal/mol) |
| --- | --- |
| Oc1nc(Br)n[nH]1 | 0.0 |
| Nc1nc(Br)no1 | 15.4 |
| [N-]=[N+]=NC(=O)CBr | 27.6 |

**C7H14NO3P (±0.2 kcal/mol)**

| isomer | relative enthalpy (kcal/mol) |
| --- | --- |
| COCCC(=O)O/N=C/P(C)C | 0.0 |
| COCCC(=O)O/N=C\P(C)C | 0.9 |

**C15H11N3O5S (±1 kcal/mol)**

| isomer | relative enthalpy (kcal/mol) |
| --- | --- |
| C=Cc1ccc(Oc2cc(OC(N)=O)ccc2Oc2nncs2)o1 | 0.0 |
| O=[N+]([O-])c1ccc(S(=O)(=O)Nc2cncc3ccc(O)cc23)cc1 | 14.8 |